**Geometry, computed (gas phase, Å, at the energy minimum)**

43
C16H23NO2S
C -0.7811 2.0660 1.7320
H -3.4627 0.5407 -1.7283
H 0.3475 1.4781 -2.6257
C -2.4788 0.6769 -1.2754
H -1.4913 -2.4237 3.1485
H -0.5382 -2.9020 0.3690
H 0.8519 3.1832 1.3094
C 2.6448 -1.4458 -1.6857
H -3.5705 1.9492 0.1227
N 0.0770 2.7026 0.8903
H -2.0085 1.9497 -2.9353
H 0.4756 -2.9341 1.8000
H -2.9062 -1.1040 -0.1342
H -2.0995 2.6796 -0.4796
C 5.1871 0.7329 0.0160
H -2.4034 -0.9364 2.9442
H -1.5536 -1.3129 -1.2491
C 1.4738 -2.0759 -1.1844
H -2.4991 0.8853 1.8429
S 2.5086 -0.8330 0.7894
C 3.3193 -0.7263 -0.7332
C -2.0330 -0.6090 -0.5662
H -0.0388 -0.6096 2.3125
C 1.2630 -1.8401 0.1451
H 0.1321 2.4331 -0.0793
C 0.1169 -2.2894 0.9940
O -0.2804 1.4672 -1.9022
C -1.8592 -1.7122 2.4089
H 0.8085 -2.6846 -1.7798
C -1.5642 1.0974 -2.4128
H 2.9897 -1.5226 -2.7070
H -0.1746 0.1893 0.0437
H 4.9488 -0.0104 -1.9280
H -1.4571 0.2737 -3.1233
C 4.5459 0.0271 -0.9223
H -2.5606 -2.2429 1.7636
C -1.0939 -0.1257 0.5375
H 4.8186 0.7945 1.0316
O -0.7339 2.2027 2.9433
C -1.7853 1.1485 1.0645
H 6.0982 1.2625 -0.2162
C -2.5388 1.7382 -0.1524
C -0.6949 -1.1379 1.6115
SMILES: C=Cc1ccc(C[C@H](C)[C@H]2C[C@H](CO)C[C@@H]2C(N)=O)s1

43
C16H23NO2S
H 1.4324 1.7694 -1.6449
H 0.2328 1.6646 2.8245
H -2.8695 -3.3252 -1.6537
C -2.4069 -1.3878 -0.8571
C -0.0354 0.9099 2.0810
O -1.3414 1.3185 -3.0824
H -2.6420 2.8973 1.0014
H -1.2411 -1.2178 -2.6945
H -3.2089 -0.8925 -1.4129
C -2.8098 -2.8410 -0.6797
H 0.8365 -1.8482 1.8526
H 5.1421 -1.0865 -0.4269
C -0.9056 1.5967 1.0133
H -0.4018 -1.9993 -1.3460
C 2.7469 -1.3393 0.8563
C 1.5019 -1.0774 1.4918
C 5.3325 0.9974 -0.5421
H -2.2590 1.2392 -0.5845
C 1.2069 0.2529 1.5726
C -0.5149 0.1568 -1.1514
H -3.1005 -0.4155 0.9888
S 2.4839 1.1996 0.8898
C -0.4432 1.1715 -2.2721
H 6.2893 0.9607 -1.0396
C -1.4933 0.6636 -0.0537
H -1.6249 3.0752 2.4334
O -1.8688 -3.6034 0.0682
N 0.6744 1.9445 -2.2787
C 3.4047 -0.2036 0.4641
C -2.0264 2.3564 1.7189
H 0.7810 2.6241 -3.0096
H -0.2781 2.3301 0.4945
H -3.7998 -2.9033 -0.2183
C -2.1794 -0.6120 0.4376
H -1.9598 -3.3617 0.9906
C 4.6927 -0.1267 -0.2009
H -2.6738 1.6694 2.2669
H -1.5021 -1.1761 1.0855
H 4.9189 1.9747 -0.3295
C -1.0894 -1.1979 -1.6172
H 0.4785 0.0135 -0.7334
H 3.1468 -2.3288 0.6901
H -0.6262 0.1577 2.6073
SMILES: C=Cc1ccc(C[C@H](C)[C@@H]2C[C@H](CO)C[C@H]2C(N)=O)s1

25
C11H11N3
C -0.8256 0.2567 0.3469
C -0.0493 -0.5927 3.3891
H -0.5253 1.4134 2.7837
H 0.7282 -1.3405 3.2355
H 2.6170 -0.1344 -1.3509
H 1.6016 -0.4008 -4.9643
C -0.7459 -0.0298 -1.0361
H -4.0592 0.3158 0.5449
C 1.6391 -0.0107 -0.9066
H 2.4714 0.3851 1.0382
C 0.5749 -0.4366 -3.1302
C -3.0664 0.2198 0.1285
C 0.5184 -0.1556 -1.6907
H -0.3153 -0.8722 -3.5605
H -0.1120 -0.3792 4.4551
C 1.5537 0.2774 0.4742
H -0.9999 -1.0155 3.0698
C 0.3532 0.4170 1.1266
N -3.0355 -0.0717 -1.1994
N -2.0422 0.3863 0.9284
N -1.8751 -0.1904 -1.7754
H 2.5108 0.3290 -3.5350
C 1.6221 -0.1584 -3.9126
C 0.2589 0.6797 2.6005
H 1.2020 1.1084 2.9403
SMILES: C=Cc1ccc(CC)c2ncnnc12

47
C19H23BrN2O2
H 0.9863 -0.2074 -3.9789
C -0.0083 -0.9182 1.2179
H -1.8686 -1.2331 -3.3847
C 0.8661 2.3974 -1.7774
H 2.0530 1.9590 -3.4962
H -0.5379 3.6428 0.0395
H 1.8383 -2.3405 -1.2359
C 2.1781 0.0790 1.0730
C 1.2401 1.6104 -2.8716
C -0.6830 -2.7336 -0.4598
O -1.7475 0.2615 2.4589
C -0.8578 0.7538 -1.3186
H -2.1255 -1.2449 1.1657
C 1.5843 -1.6890 -0.4092
H -1.2486 -3.2499 0.3188
H -0.7784 -2.0063 4.9830
H -1.8172 1.7705 1.3273
H 3.4978 -0.6983 -0.4292
C -1.6861 -2.1159 -1.4491
H -2.3940 -2.1622 3.3592
N -0.5835 -1.5034 4.1302
C -0.4219 -0.0541 -2.3608
H -2.3734 -1.4484 -0.9281
C -1.0758 -1.3872 -2.6474
H 0.6712 0.7016 2.4561
C 2.5245 -0.7666 0.0333
H -1.0067 -2.9870 2.6284
H -2.3013 -2.9337 -1.8302
C -0.2145 1.9452 -0.9940
C 1.6182 3.6327 -1.5351
C -1.3684 -2.0310 3.0154
H -1.6964 0.4615 -0.7081
H -0.1206 -3.5065 -0.9881
C 0.9278 0.0083 1.6695
H 0.4075 -1.5873 3.9437
N -0.5927 2.6399 0.1689
H 2.4245 5.1655 -0.3516
H -0.3402 -2.0377 -3.1291
H -1.4046 0.2396 3.3656
C 1.8158 4.2733 -0.3748
C -1.3629 -0.9842 1.8975
H 2.0987 4.0369 -2.4201
O -1.9248 2.3656 0.5684
Br 3.4229 1.3591 1.6888
H 1.4384 3.9039 0.5671
C 0.6348 0.3949 -3.1510
C 0.3124 -1.7762 0.1529
SMILES: C=Cc1ccc(CCCc2ccc(Br)cc2[C@H](O)CN)cc1NO